# Conformers, calculated (gas phase, atoms numbered as in the SMILES, hydrogens last, ±0.4 kJ/mol)

## O=Cc1cc(CO)nc(Cc2ccccc2)c1

conformer: shape | energy above the lowest (kJ/mol)
- 1: O1-C2-C3-C4 178°; C4-C5-C6-O7 179°; C5-C6-O7-H22 2°; N8-C9-C10-C11 88°; C9-C10-C11-C12 -76°; hydrogen bond O7-H···N8 1.98 Å | 0.00
- 2: O1-C2-C3-C4 180°; C4-C5-C6-O7 -178°; C5-C6-O7-H22 0°; N8-C9-C10-C11 -73°; C9-C10-C11-C12 -80°; hydrogen bond O7-H···N8 1.98 Å | 0.16
- 3: O1-C2-C3-C4 1°; C4-C5-C6-O7 179°; C5-C6-O7-H22 2°; N8-C9-C10-C11 115°; C9-C10-C11-C12 -65°; hydrogen bond O7-H···N8 1.98 Å | 0.73
- 4: O1-C2-C3-C4 0°; C4-C5-C6-O7 179°; C5-C6-O7-H22 1°; N8-C9-C10-C11 77°; C9-C10-C11-C12 91°; hydrogen bond O7-H···N8 1.98 Å | 0.96

## OCc1cc(Cl)cc(C2CC2)n1

- 1: H13-O1-C2-C3 3°; O1-C2-C3-C4 178°; C7-C8-C9-C10 145°; hydrogen bond O1-H···N12 1.98 Å | 0.00
- 2: H13-O1-C2-C3 0°; O1-C2-C3-C4 -180°; C7-C8-C9-C10 -35°; hydrogen bond O1-H···N12 1.97 Å | 6.69
- 3: H13-O1-C2-C3 -179°; O1-C2-C3-C4 1°; C7-C8-C9-C10 148° | 7.31
- 4: H13-O1-C2-C3 -1°; O1-C2-C3-C4 179°; C7-C8-C9-C10 64°; hydrogen bond O1-H···N12 1.97 Å | 14.81

## Oc1cc(Br)cc(C(F)(F)F)n1

- 1: H13-O1-C2-C3 180°; C6-C7-C8-F9 59° | 0.00
- 2: H13-O1-C2-C3 0°; C6-C7-C8-F9 -120° | 16.36

## Oc1cc(O)nc(O)c1

- 1: H10-O1-C2-C3 0°; C3-C4-O5-H12 180°; N6-C7-O8-H13 0° | 0.00
- 2: H10-O1-C2-C3 0°; C3-C4-O5-H12 -180°; N6-C7-O8-H13 180° | 15.52
- 3: H10-O1-C2-C3 0°; C3-C4-O5-H12 0°; N6-C7-O8-H13 0° | 18.48